## Calculated conformers (gas phase, atoms numbered as in the SMILES, hydrogens last, machine-learned potential, ±0.1 kcal/mol)

### O=C(O)/C=C(/S)C1CC1

| conformer | shape | relative energy (kcal/mol) |
| --- | --- | --- |
| 1 | O1-C2-O3-H10 0°; O1-C2-C4-C5 0°; C4-C5-S6-H12 9°; C4-C5-C7-C8 -133° | 0.00 |
| 2 | O1-C2-O3-H10 0°; O1-C2-C4-C5 -179°; C4-C5-S6-H12 13°; C4-C5-C7-C8 -128° | 1.99 |
| 3 | O1-C2-O3-H10 0°; O1-C2-C4-C5 -10°; C4-C5-S6-H12 -180°; C4-C5-C7-C8 -64° | 2.35 |
| 4 | O1-C2-O3-H10 0°; O1-C2-C4-C5 0°; C4-C5-S6-H12 1°; C4-C5-C7-C8 -37° | 3.78 |
| 5 | O1-C2-O3-H10 0°; O1-C2-C4-C5 -1°; C4-C5-S6-H12 -169°; C4-C5-C7-C8 37° | 4.58 |

### O=C(O)/C=C(\S)C1CC1

| conformer | shape | relative energy (kcal/mol) |
| --- | --- | --- |
| 1 | O1-C2-O3-H10 0°; O1-C2-C4-C5 -2°; C4-C5-S6-H12 2°; C4-C5-C7-C8 95° | 0.00 |
| 2 | O1-C2-O3-H10 0°; O1-C2-C4-C5 2°; C4-C5-S6-H12 177°; C4-C5-C7-C8 -27° | 1.27 |
| 3 | O1-C2-O3-H10 0°; O1-C2-C4-C5 -178°; C4-C5-S6-H12 176°; C4-C5-C7-C8 -27° | 3.42 |
| 4 | O1-C2-O3-H10 0°; O1-C2-C4-C5 179°; C4-C5-S6-H12 -4°; C4-C5-C7-C8 -99° | 3.73 |
| 5 | O1-C2-O3-H10 -180°; O1-C2-C4-C5 -1°; C4-C5-S6-H12 2°; C4-C5-C7-C8 98° | 5.02 |

### C#CCCC(O)(O)CC

| conformer | shape | relative energy (kcal/mol) |
| --- | --- | --- |
| 1 | C2-C3-C4-C5 -64°; C3-C4-C5-O6 -49°; C4-C5-O6-H15 175°; C4-C5-O7-H16 -48°; C4-C5-C8-C9 179° | 0.00 |
| 2 | C2-C3-C4-C5 64°; C3-C4-C5-O6 48°; C4-C5-O6-H15 -176°; C4-C5-O7-H16 48°; C4-C5-C8-C9 60° | 0.01 |
| 3 | C2-C3-C4-C5 64°; C3-C4-C5-O6 50°; C4-C5-O6-H15 -172°; C4-C5-O7-H16 47°; C4-C5-C8-C9 -62° | 0.35 |
| 4 | C2-C3-C4-C5 177°; C3-C4-C5-O6 -63°; C4-C5-O6-H15 -179°; C4-C5-O7-H16 55°; C4-C5-C8-C9 57° | 1.11 |
| 5 | C2-C3-C4-C5 -176°; C3-C4-C5-O6 177°; C4-C5-O6-H15 -57°; C4-C5-O7-H16 178°; C4-C5-C8-C9 -180° | 1.54 |

### NCNS(=O)(=O)c1cccc(N)c1

| conformer | shape | relative energy (kcal/mol) |
| --- | --- | --- |
| 1 | H14-N1-C2-N3 56°; N1-C2-N3-S4 -73°; C2-N3-S4-O5 23°; N3-S4-C7-C8 -81°; C10-C11-N12-H22 -27° | 0.00 |
| 2 | H14-N1-C2-N3 54°; N1-C2-N3-S4 -157°; C2-N3-S4-O5 -178°; N3-S4-C7-C8 89°; C10-C11-N12-H22 26° | 0.99 |
| 3 | H14-N1-C2-N3 66°; N1-C2-N3-S4 156°; C2-N3-S4-O5 -52°; N3-S4-C7-C8 84°; C10-C11-N12-H22 -27° | 1.24 |
| 4 | H14-N1-C2-N3 -168°; N1-C2-N3-S4 -171°; C2-N3-S4-O5 -177°; N3-S4-C7-C8 89°; C10-C11-N12-H22 -159° | 1.63 |
| 5 | H14-N1-C2-N3 -168°; N1-C2-N3-S4 -175°; C2-N3-S4-O5 -162°; N3-S4-C7-C8 73°; C10-C11-N12-H22 26° | 2.45 |